Computed bond dissociation enthalpy by substituent (isolated molecules, 298.15 K, ±0.5 kcal/mol)

| substituent | molecule | product | bond dissociation enthalpy (kcal/mol) |
| --- | --- | --- | --- |
| H | CCCNC(=O)NC | CCC[N]C(=O)NC + [H] | 101.5 |
| phenyl | CCCNC(=O)NCc1ccccc1 | CCC[N]C(=O)NCc1ccccc1 + [H] | 101.6 |
| methoxycarbonyl | CCCNC(=O)NCC(=O)OC | CCC[N]C(=O)NCC(=O)OC + [H] | 102.6 |
| methoxy | CCCNC(=O)NCOC | CCC[N]C(=O)NCOC + [H] | 103.1 |
| cyano | CCCNC(=O)NCC#N | CCC[N]C(=O)NCC#N + [H] | 103.3 |

| substituent | molecule | product | bond dissociation enthalpy (kcal/mol) |
| --- | --- | --- | --- |
| 4-methoxyphenyl | COc1ccc(C(N)(O)C[SiH3])cc1 | COc1ccc([C](N)O)cc1 + [CH2][SiH3] | 73.6 |
| carbamoyl | NC(=O)C(N)(O)C[SiH3] | N[C](O)C(N)=O + [CH2][SiH3] | 73.9 |
| chloro | NC(O)(Cl)C[SiH3] | N[C](O)Cl + [CH2][SiH3] | 84.3 |
| H | NC(O)C[SiH3] | N[CH]O + [CH2][SiH3] | 84.4 |
| trifluoromethoxy | NC(O)(C[SiH3])OC(F)(F)F | N[C](O)OC(F)(F)F + [CH2][SiH3] | 84.8 |